Bonds broken and formed, computed (isolated molecules, 298.15 K, bond dissociation enthalpies in kcal/mol, machine-learned potential, ±0.5 kcal/mol)

CC(=O)OC1C=CC1 + [H][H] → O=COC1C=CC1 + C
Broken: C-C in CC(=O)OC1C=CC1 94.1, H-H in [H][H] 104.1
Formed: C-H in O=COC1C=CC1 98.8, C-H in C 104.7
ΔH = 198.2 - 203.5 = -5.3 kcal/mol

CC(=O)CC1CCN=N1 + [H][H] → O=CCC1CCN=N1 + C
Broken: C-C in CC(=O)CC1CCN=N1 85.4, H-H in [H][H] 104.1
Formed: C-H in O=CCC1CCN=N1 89.9, C-H in C 104.7
ΔH = 189.5 - 194.6 = -5.1 kcal/mol